## Conformers, calculated (isolated molecules, atoms numbered as in the SMILES, hydrogens last, ±0.004 eV)

### CC(C)(C)/C(O)=C\C(=O)CS

{"conformer": "1", "shape": "C1-C2-C5-O6 121°; C2-C5-O6-H21 179°; C5-C7-C8-O9 -3°; C7-C8-C10-S11 72°; C8-C10-S11-H25 58°", "relative_energy_ev": 0.000}
{"conformer": "2", "shape": "C1-C2-C5-O6 1°; C2-C5-O6-H21 180°; C5-C7-C8-O9 -1°; C7-C8-C10-S11 178°; C8-C10-S11-H25 2°", "relative_energy_ev": 0.015}
{"conformer": "3", "shape": "C1-C2-C5-O6 -118°; C2-C5-O6-H21 -1°; C5-C7-C8-O9 -2°; C7-C8-C10-S11 -77°; C8-C10-S11-H25 -60°", "relative_energy_ev": 0.035}
{"conformer": "4", "shape": "C1-C2-C5-O6 0°; C2-C5-O6-H21 0°; C5-C7-C8-O9 0°; C7-C8-C10-S11 122°; C8-C10-S11-H25 50°", "relative_energy_ev": 0.065}

### CC(C)(C)CC(=O)/C=C(\O)C(F)F

{"conformer": "1", "shape": "C1-C2-C5-C6 -59°; C2-C5-C6-O7 -85°; C5-C6-C8-C9 -180°; C8-C9-O10-H26 1°; C8-C9-C11-F12 -110°; hydrogen bond O10-H···O7 1.65 Å", "relative_energy_ev": 0.000}
{"conformer": "2", "shape": "C1-C2-C5-C6 64°; C2-C5-C6-O7 -84°; C5-C6-C8-C9 179°; C8-C9-O10-H26 -1°; C8-C9-C11-F12 -9°; hydrogen bond O10-H···O7 1.65 Å", "relative_energy_ev": 0.003}
{"conformer": "3", "shape": "C1-C2-C5-C6 61°; C2-C5-C6-O7 -1°; C5-C6-C8-C9 179°; C8-C9-O10-H26 -1°; C8-C9-C11-F12 108°; hydrogen bond O10-H···O7 1.67 Å", "relative_energy_ev": 0.027}
{"conformer": "4", "shape": "C1-C2-C5-C6 61°; C2-C5-C6-O7 0°; C5-C6-C8-C9 180°; C8-C9-O10-H26 0°; C8-C9-C11-F12 120°; hydrogen bond O10-H···O7 1.69 Å", "relative_energy_ev": 0.082}

### CC(C)(C)CC(=O)/C=C(/O)[C@@H]1CO1

{"conformer": "1", "shape": "C1-C2-C5-C6 59°; C2-C5-C6-O7 83°; C5-C6-C8-C9 -173°; C8-C9-O10-H26 -173°; C8-C9-C11-C12 -120°; hydrogen bond O10-H···O13 1.92 Å", "relative_energy_ev": 0.000}
{"conformer": "2", "shape": "C1-C2-C5-C6 -58°; C2-C5-C6-O7 -85°; C5-C6-C8-C9 -173°; C8-C9-O10-H26 -174°; C8-C9-C11-C12 -119°; hydrogen bond O10-H···O13 1.92 Å", "relative_energy_ev": 0.001}

### CC(C)(C)CC(=O)/C=C(\O)[C@@H]1CO1

{"conformer": "1", "shape": "C1-C2-C5-C6 -65°; C2-C5-C6-O7 81°; C5-C6-C8-C9 179°; C8-C9-O10-H26 0°; C8-C9-C11-C12 61°; hydrogen bond O10-H···O7 1.63 Å", "relative_energy_ev": 0.000}
{"conformer": "2", "shape": "C1-C2-C5-C6 -57°; C2-C5-C6-O7 -81°; C5-C6-C8-C9 -180°; C8-C9-O10-H26 -1°; C8-C9-C11-C12 63°; hydrogen bond O10-H···O7 1.63 Å", "relative_energy_ev": 0.002}
{"conformer": "3", "shape": "C1-C2-C5-C6 -62°; C2-C5-C6-O7 3°; C5-C6-C8-C9 -179°; C8-C9-O10-H26 -1°; C8-C9-C11-C12 65°; hydrogen bond O10-H···O7 1.66 Å", "relative_energy_ev": 0.031}
{"conformer": "4", "shape": "C1-C2-C5-C6 63°; C2-C5-C6-O7 -4°; C5-C6-C8-C9 -180°; C8-C9-O10-H26 0°; C8-C9-C11-C12 64°; hydrogen bond O10-H···O7 1.66 Å", "relative_energy_ev": 0.031}

### CC(C)(C)CC(=O)/C=C(/O)[Si](C)(C)C

{"conformer": "1", "shape": "C1-C2-C5-C6 -180°; C2-C5-C6-O7 86°; C5-C6-C8-C9 176°; C8-C9-O10-H27 179°; C8-C9-Si11-C12 68°", "relative_energy_ev": 0.000}
{"conformer": "2", "shape": "C1-C2-C5-C6 -180°; C2-C5-C6-O7 87°; C5-C6-C8-C9 180°; C8-C9-O10-H27 -180°; C8-C9-Si11-C12 -67°", "relative_energy_ev": 0.000}
{"conformer": "3", "shape": "C1-C2-C5-C6 180°; C2-C5-C6-O7 0°; C5-C6-C8-C9 -179°; C8-C9-O10-H27 -179°; C8-C9-Si11-C12 65°", "relative_energy_ev": 0.016}
{"conformer": "4", "shape": "C1-C2-C5-C6 61°; C2-C5-C6-O7 1°; C5-C6-C8-C9 -179°; C8-C9-O10-H27 0°; C8-C9-Si11-C12 179°", "relative_energy_ev": 0.051}

### CC(C)(C)CC(=O)/C=C(\O)[Si](C)(C)C

{"conformer": "1", "shape": "C1-C2-C5-C6 60°; C2-C5-C6-O7 85°; C5-C6-C8-C9 179°; C8-C9-O10-H27 0°; C8-C9-Si11-C12 123°; hydrogen bond O10-H···O7 1.67 Å", "relative_energy_ev": 0.000}
{"conformer": "2", "shape": "C1-C2-C5-C6 61°; C2-C5-C6-O7 5°; C5-C6-C8-C9 -178°; C8-C9-O10-H27 0°; C8-C9-Si11-C12 126°; hydrogen bond O10-H···O7 1.68 Å", "relative_energy_ev": 0.032}